Computed positions (Å), relaxed molecules. Atoms in the order of the SMILES, hydrogens last

CC[C@H]1C(=O)NC(=O)[C@H]1c1ccc(F)cc1:

atom x y z
C1 2.707 -0.453 -0.209
C2 1.761 0.401 -1.042
C3 1.035 1.433 -0.195
C4 0.247 2.447 -1.010
O5 0.526 2.910 -2.086
N6 -0.866 2.793 -0.259
C7 -1.026 2.052 0.900
O8 -1.868 2.244 1.737
C9 0.027 0.944 0.871
C10 -0.656 -0.371 0.573
C11 -0.578 -1.418 1.488
C12 -1.204 -2.635 1.244
C13 -1.913 -2.786 0.068
F14 -2.519 -3.957 -0.180
C15 -2.020 -1.769 -0.863
C16 -1.388 -0.560 -0.601
H17 3.239 -1.166 -0.835
H18 3.448 0.167 0.297
H19 2.165 -1.018 0.549
H20 1.039 -0.234 -1.555
H21 2.312 0.938 -1.814
H22 1.789 2.036 0.323
H23 -1.494 3.536 -0.522
H24 0.479 0.884 1.858
H25 -0.025 -1.281 2.407
H26 -1.150 -3.451 1.948
H27 -2.588 -1.927 -1.767
H28 -1.477 0.240 -1.324

Bonds of each atom but hydrogen, with their lengths:
C1: C2 1.523, H17 1.088, H18 1.091, H19 1.090
C2: C1 1.523, C3 1.520, H20 1.090, H21 1.090
C3: C2 1.520, C4 1.521, C9 1.546, H22 1.096
C4: C3 1.521, O5 1.204, N6 1.387
O5: C4 1.204
N6: C4 1.387, C7 1.385, H23 1.008
C7: N6 1.385, O8 1.203, C9 1.529
O8: C7 1.203
C9: C3 1.546, C7 1.529, C10 1.511, H24 1.087
C10: C9 1.511, C11 1.393, C16 1.396
C11: C10 1.393, C12 1.390, H25 1.081
C12: C11 1.390, C13 1.381, H26 1.079
C13: C12 1.381, F14 1.342, C15 1.383
F14: C13 1.342
C15: C13 1.383, C16 1.389, H27 1.079
C16: C10 1.396, C15 1.389, H28 1.082

C=C(Br)/C=C/[C@H]1CO1:

atom x y z
C1 -1.804 -0.429 -2.656
C2 -1.029 -0.817 -1.639
Br3 -0.763 -2.671 -1.350
C4 -0.372 0.110 -0.733
C5 0.403 -0.208 0.311
C6 0.998 0.813 1.184
C7 1.275 0.523 2.595
O8 2.333 0.545 1.641
H9 -1.958 0.628 -2.825
H10 -2.282 -1.135 -3.317
H11 -0.558 1.155 -0.959
H12 0.616 -1.241 0.552
H13 0.830 1.846 0.903
H14 1.282 1.336 3.309
H15 1.031 -0.457 2.984

Bonds of each atom but hydrogen, with their lengths:
C1: C2 1.336, H9 1.081, H10 1.079
C2: C1 1.336, Br3 1.895, C4 1.453
Br3: C2 1.895
C4: C2 1.453, C5 1.339, H11 1.085
C5: C4 1.339, C6 1.469, H12 1.082
C6: C5 1.469, C7 1.467, O8 1.436, H13 1.084
C7: C6 1.467, O8 1.425, H14 1.082, H15 1.082
O8: C6 1.436, C7 1.425